## Calculated conformers (isolated molecules, atoms numbered as in the SMILES, hydrogens last, ±0.4 kJ/mol)

### C#CCC/C=C/C(C)C

| conformer | shape | ΔE (kJ/mol) |
| --- | --- | --- |
| 1 | C2-C3-C4-C5 -63°; C3-C4-C5-C6 -119°; C5-C6-C7-C8 119° | 0.00 |
| 2 | C2-C3-C4-C5 178°; C3-C4-C5-C6 117°; C5-C6-C7-C8 -119° | 0.08 |
| 3 | C2-C3-C4-C5 -65°; C3-C4-C5-C6 115°; C5-C6-C7-C8 119° | 0.79 |
| 4 | C2-C3-C4-C5 -179°; C3-C4-C5-C6 -119°; C5-C6-C7-C8 121° | 1.41 |
| 5 | C2-C3-C4-C5 180°; C3-C4-C5-C6 0°; C5-C6-C7-C8 119° | 1.51 |

### CC(=O)/C=C/c1cccc(C(=O)O)c1

| conformer | shape | ΔE (kJ/mol) |
| --- | --- | --- |
| 1 | C1-C2-C4-C5 0°; C4-C5-C6-C7 -1°; C9-C10-C11-O12 -179°; C10-C11-O13-H23 -180° | 0.00 |
| 2 | C1-C2-C4-C5 0°; C4-C5-C6-C7 -2°; C9-C10-C11-O12 0°; C10-C11-O13-H23 -180° | 0.54 |
| 3 | C1-C2-C4-C5 178°; C4-C5-C6-C7 170°; C9-C10-C11-O12 180°; C10-C11-O13-H23 180° | 0.99 |
| 4 | C1-C2-C4-C5 -177°; C4-C5-C6-C7 -171°; C9-C10-C11-O12 0°; C10-C11-O13-H23 -180° | 1.53 |
| 5 | C1-C2-C4-C5 178°; C4-C5-C6-C7 -11°; C9-C10-C11-O12 0°; C10-C11-O13-H23 -180° | 2.26 |